Tautomers, calculated (gas phase, 298.15 K, ±0.018 eV)

| tautomer A | tautomer B | ΔH (A to B) (eV) | ΔG (A to B) (eV) |
| --- | --- | --- | --- |
| CSCC=NC=C(C)O | CSCC=NCC(C)=O | -0.039 | -0.061 |
| C=C(O)CN=CCSC | CSCC=NCC(C)=O | -0.447 | -0.467 |